## Calculated tautomers (gas phase, 298.15 K, machine-learned potential, ±0.3 kcal/mol)

tautomer A	tautomer B	ΔH (A to B) (kcal/mol)	ΔG (A to B) (kcal/mol)
OC=CC(O)=CO	O=CC(O)C=CO	-5.7	-5.0
O=CCC(O)C=O	O=CC(O)C=CO	5.8	6.3
O=CCC(O)=CO	O=CC(O)C=CO	1.6	1.9
O=CC=C(O)CO	O=CC(O)C=CO	9.0	9.1
O=CC(Cl)=CC=CO	O=CC=CC(Cl)C=O	1.3	0.4
O=CCC=C(Cl)C=O	O=CC=CC(Cl)C=O	3.2	2.9
O=CC=CC(Cl)=CO	O=CC=CC(Cl)C=O	-1.7	-2.3